**Heats of reaction (computed, isolated molecules, 298.15 K, ±0.02 eV)**

reaction: reaction enthalpy (eV)
NCCC=CCC=O + C = C=CCC=O + CCCN: 0.289
NCCC=CCC=O + NO = NCCC=CCC=NO + O: -0.535
NCCC=CCC=O + C=CC=C = NCCC1CC=CCC1CC=O: -1.601
NCCC=CCC=O + BrBr = NCCC(Br)C(Br)CC=O: -1.226
NCCC=CCCN + C = CC=CCCN + CCN: 0.133
NCCC=CCCN + BrBr = NCCC(Br)C(Br)CCN: -1.305
NCCC=CCCN + O = NCCCC(O)CCN: -0.488
NCCC=CCCN + ClCl = NCCC=CC(Cl)CN + Cl: -1.365
NCCC=CCCl + O = NCCC=CCO + Cl: 0.224
NCCC=CCCl + C = CCC=CCCl + CN: 0.231
NCCC=CCCl + O = NCCC(O)CCCl: -0.484
NCCC=CCCl + O = NCCCC(O)CCl: -0.523
NCCC=CCF + ClCl = NC(Cl)CC=CCF + Cl: -1.575
NCCC=CCF + Br = NCCC(Br)CCF: -0.784
NCCC=CCF + Br = NCCCC(Br)CF: -0.745
NCCC=CCF + [H][H] = NCCCCCF: -1.232
O=CCC=CCC1CC1 + C = C=O + CCC=CCC1CC1: 0.443
O=CCC=CCC1CC1 + O = O=CCC(O)CCC1CC1: -0.555
O=CCC=CCC1CC1 + [H][H] = O=CCCCCC1CC1: -1.252
O=CCC=CCC1CC1 + O = OC(O)CC=CCC1CC1: -0.356
O=CCC=CCC=O + C = C=O + CCC=CCC=O: 0.445
O=CCC=CCC=O + C#N = N#CC(O)CC=CCC=O: -0.720
O=CCC=CCC=O + [H][H] = O=CCCCCC=O: -1.281
O=CCC=CCC=O + BrBr = O=CCC(Br)C(Br)CC=O: -1.231